## Computed conformers (gas phase, atoms numbered as in the SMILES, hydrogens last, machine-learned potential, ±0.4 kJ/mol)

### N#Cc1cccc(NCC2CC2)c1

conformer: shape | energy above the lowest (kJ/mol)
- 1: C6-C7-N8-C9 165°; C7-N8-C9-C10 -174°; N8-C9-C10-C11 81° | 0.0
- 2: C6-C7-N8-C9 -17°; C7-N8-C9-C10 -174°; N8-C9-C10-C11 151° | 0.8
- 3: C6-C7-N8-C9 -166°; C7-N8-C9-C10 170°; N8-C9-C10-C11 149° | 2.9
- 4: C6-C7-N8-C9 160°; C7-N8-C9-C10 -66°; N8-C9-C10-C11 -83° | 3.0
- 5: C6-C7-N8-C9 -24°; C7-N8-C9-C10 -66°; N8-C9-C10-C11 -83° | 3.7

### N#Cc1cccc(NCCN)c1

- 1: C6-C7-N8-C9 -164°; C7-N8-C9-C10 172°; N8-C9-C10-N11 -56°; C9-C10-N11-H21 168° | 0.0
- 2: C6-C7-N8-C9 -29°; C7-N8-C9-C10 -70°; N8-C9-C10-N11 -61°; C9-C10-N11-H21 162° | 7.4
- 3: C6-C7-N8-C9 158°; C7-N8-C9-C10 -63°; N8-C9-C10-N11 -54°; C9-C10-N11-H21 80° | 7.9
- 4: C6-C7-N8-C9 167°; C7-N8-C9-C10 90°; N8-C9-C10-N11 61°; C9-C10-N11-H21 179° | 8.5
- 5: C6-C7-N8-C9 16°; C7-N8-C9-C10 -91°; N8-C9-C10-N11 -62°; C9-C10-N11-H21 64° | 9.5

### N#Cc1cccc(NCCO)c1

- 1: C6-C7-N8-C9 162°; C7-N8-C9-C10 -176°; N8-C9-C10-O11 58°; C9-C10-O11-H21 -175° | 0.0
- 2: C6-C7-N8-C9 -164°; C7-N8-C9-C10 173°; N8-C9-C10-O11 -56°; C9-C10-O11-H21 -72° | 0.6
- 3: C6-C7-N8-C9 20°; C7-N8-C9-C10 176°; N8-C9-C10-O11 -59°; C9-C10-O11-H21 175° | 1.1
- 4: C6-C7-N8-C9 19°; C7-N8-C9-C10 173°; N8-C9-C10-O11 -56°; C9-C10-O11-H21 -72° | 2.0
- 5: C6-C7-N8-C9 157°; C7-N8-C9-C10 -68°; N8-C9-C10-O11 -62°; C9-C10-O11-H21 170° | 2.6

### N#Cc1cccc(NCCc2ccccc2)c1

- 1: C6-C7-N8-C9 -25°; C7-N8-C9-C10 -64°; N8-C9-C10-C11 -58°; C9-C10-C11-C12 -84° | 0.0
- 2: C6-C7-N8-C9 28°; C7-N8-C9-C10 62°; N8-C9-C10-C11 56°; C9-C10-C11-C12 -97° | 0.1
- 3: C6-C7-N8-C9 165°; C7-N8-C9-C10 -177°; N8-C9-C10-C11 60°; C9-C10-C11-C12 74° | 0.6
- 4: C6-C7-N8-C9 -18°; C7-N8-C9-C10 -176°; N8-C9-C10-C11 60°; C9-C10-C11-C12 -103° | 1.6
- 5: C6-C7-N8-C9 18°; C7-N8-C9-C10 174°; N8-C9-C10-C11 -59°; C9-C10-C11-C12 -73° | 1.6

### N#Cc1cccc(NCc2ccccc2)c1

- 1: C6-C7-N8-C9 164°; C7-N8-C9-C10 79°; N8-C9-C10-C11 31° | 0.0
- 2: C6-C7-N8-C9 18°; C7-N8-C9-C10 -80°; N8-C9-C10-C11 -29° | 0.2
- 3: C6-C7-N8-C9 -167°; C7-N8-C9-C10 177°; N8-C9-C10-C11 -119° | 0.9
- 4: C6-C7-N8-C9 -14°; C7-N8-C9-C10 -63°; N8-C9-C10-C11 161° | 1.4

### NC(=O)CNc1cccc(C(N)=O)c1

- 1: H15-N1-C2-O3 -4°; N1-C2-C4-N5 -21°; C2-C4-N5-C6 -84°; C4-N5-C6-C7 19°; C9-C10-C11-N12 -19° | 0.0
- 2: H15-N1-C2-O3 -7°; N1-C2-C4-N5 -33°; C2-C4-N5-C6 -76°; C4-N5-C6-C7 -168°; C9-C10-C11-N12 -167° | 0.3
- 3: H15-N1-C2-O3 6°; N1-C2-C4-N5 26°; C2-C4-N5-C6 82°; C4-N5-C6-C7 158°; C9-C10-C11-N12 -165° | 0.9
- 4: H15-N1-C2-O3 -177°; N1-C2-C4-N5 -12°; C2-C4-N5-C6 -88°; C4-N5-C6-C7 -160°; C9-C10-C11-N12 -21° | 4.4
- 5: H15-N1-C2-O3 173°; N1-C2-C4-N5 21°; C2-C4-N5-C6 84°; C4-N5-C6-C7 -20°; C9-C10-C11-N12 -158° | 4.5